## Computed enthalpies of isomers (isolated molecules, 298.15 K)

### C14H24BrNO3S2 (±0.9 kcal/mol)

| isomer | relative enthalpy (kcal/mol) |
| --- | --- |
| CC[C@@]12S[C@H](Br)CC[C@@H]1CCCC[C@@]2(C(C)=O)S(N)(=O)=O | 12.0 |
| CC(C)[C@@]12SCC[C@@](O)(CCO)[C@]1(C(N)=O)CSC[C@H]2Br | 0.0 |

### C11H19N5O2S2 (±0.9 kcal/mol)

| isomer | relative enthalpy (kcal/mol) |
| --- | --- |
| O=S(=O)(Nc1cnsn1)[C@@H]1CC[C@@H]2CCNC[C@H]2NC1 | 4.5 |
| CC(C)c1nc(SC2CCC2)nc([C@@H](N)S(N)(=O)=O)n1 | 0.0 |

### C5H9ClOSi (±0.18 kcal/mol)

| isomer | relative enthalpy (kcal/mol) |
| --- | --- |
| C=CO[C@@H](Cl)/C=C\[SiH3] | 1.0 |
| C=CO[C@@H](Cl)/C=C/[SiH3] | 0.0 |